Reaction enthalpies from bond strengths (calculated, gas phase, 298.15 K, bond dissociation enthalpies in kcal/mol, ±0.5 kcal/mol)

Nc1ccc(C=CC=O)cc1 + hydrogen chloride, Cl -> NCl + O=CC=Cc1ccccc1
Broken: N-C in Nc1ccc(C=CC=O)cc1 105.7, Cl-H in hydrogen chloride, Cl 103.0
Formed: N-Cl in NCl 61.3, C-H in O=CC=Cc1ccccc1 113.1
ΔH = 208.7 - 174.4 = 34.3 kcal/mol